## Calculated conformers (isolated molecules, atoms numbered as in the SMILES, hydrogens last, ±0.4 kJ/mol)

### CS[C@@H]1C(=O)OC[C@H]1[N+](=O)[O-]

conformer,shape,energy above the lowest (kJ/mol)
1,C1-S2-C3-C4 -65°; C7-C8-N9-O10 91°,0.00
2,C1-S2-C3-C4 -74°; C7-C8-N9-O10 -107°,5.99
3,C1-S2-C3-C4 50°; C7-C8-N9-O10 -111°,6.26
4,C1-S2-C3-C4 -174°; C7-C8-N9-O10 67°,8.59

18
CS[C@@H]1C(=O)OC[C@H]1[N+](=O)[O-] conformer 1, 0.00 kJ/mol
C 0.0257 -2.9400 0.1283
S -1.0038 -1.5057 0.4854
C -0.0765 -0.2273 -0.4111
C 1.2877 -0.0507 0.2337
O 2.2633 -0.7168 0.0691
O 1.2452 0.9955 1.0999
C -0.0585 1.5735 1.1336
C -0.7572 1.0976 -0.1419
N -0.4700 2.0893 -1.2340
O 0.5146 1.9043 -1.9304
O -1.2298 3.0404 -1.3071
H 1.0299 -2.8052 0.5180
H 0.0595 -3.1244 -0.9426
H -0.4555 -3.7786 0.6251
H 0.0152 -0.4768 -1.4636
H -0.5923 1.2064 2.0083
H 0.0400 2.6542 1.1805
H -1.8377 1.0642 -0.0510

18
CS[C@@H]1C(=O)OC[C@H]1[N+](=O)[O-] conformer 2, 5.99 kJ/mol
C -0.6155 1.5278 2.4722
S -1.3721 0.3696 1.3180
C -0.0191 0.1798 0.1527
C 0.2034 1.3639 -0.7817
O 0.1591 2.5246 -0.5189
O 0.4911 0.9040 -2.0288
C 0.5353 -0.5244 -2.0470
C -0.2627 -0.9575 -0.8154
N 0.2306 -2.2771 -0.3107
O -0.4885 -3.2417 -0.5056
O 1.3273 -2.3003 0.2244
H -1.3568 1.7080 3.2465
H 0.2715 1.0885 2.9231
H -0.3740 2.4588 1.9693
H 0.9179 -0.0012 0.6862
H 0.0985 -0.8649 -2.9797
H 1.5700 -0.8570 -1.9675
H -1.3162 -1.1010 -1.0371

18
CS[C@@H]1C(=O)OC[C@H]1[N+](=O)[O-] conformer 3, 6.26 kJ/mol
C -1.4127 0.5943 -2.1091
S 0.3740 0.7736 -1.9671
C 0.6848 -0.1957 -0.4952
C 0.0751 -1.5952 -0.4837
O -0.1123 -2.3250 -1.4043
O -0.2601 -1.9216 0.7930
C 0.1026 -0.8759 1.7010
C 0.2073 0.3736 0.8278
N 1.1700 1.3535 1.4166
O 0.7016 2.3862 1.8635
O 2.3496 1.0393 1.4313
H -1.9309 1.0033 -1.2442
H -1.6798 -0.4477 -2.2647
H -1.6973 1.1722 -2.9849
H 1.7694 -0.3229 -0.4417
H -0.6698 -0.8085 2.4595
H 1.0649 -1.1061 2.1572
H -0.7364 0.9027 0.7450

18
CS[C@@H]1C(=O)OC[C@H]1[N+](=O)[O-] conformer 4, 8.59 kJ/mol
C 2.2056 -0.9965 0.9897
S 0.8165 -0.3620 1.9506
C -0.0295 0.5283 0.6430
C -1.2089 1.3182 1.2028
O -1.2884 1.8637 2.2563
O -2.2166 1.3212 0.2902
C -1.8366 0.6163 -0.8931
C -0.6916 -0.2946 -0.4476
N 0.2210 -0.5896 -1.5947
O 0.8639 0.3415 -2.0544
O 0.2500 -1.7407 -1.9985
H 1.8917 -1.7386 0.2593
H 2.7344 -0.1830 0.4977
H 2.8736 -1.4717 1.7032
H 0.6479 1.2501 0.1776
H -2.7014 0.0688 -1.2523
H -1.4936 1.3248 -1.6462
H -1.0382 -1.2564 -0.0837

### CS[C@@H]1C(=O)OC[C@@H]1c1ccc(C#N)cc1

conformer,shape,energy above the lowest (kJ/mol)
1,C1-S2-C3-C4 -63°; C7-C8-C9-C10 8°,0.00
2,C1-S2-C3-C4 43°; C7-C8-C9-C10 -25°,1.08
3,C1-S2-C3-C4 -73°; C7-C8-C9-C10 -39°,1.28
4,C1-S2-C3-C4 -159°; C7-C8-C9-C10 145°,5.73
5,C1-S2-C3-C4 -177°; C7-C8-C9-C10 -55°,7.92